Bond dissociation enthalpies, calculated (isolated molecules, 298.15 K, some bonds left out, from a machine-learned potential, ±0.02 eV):

**CS(=O)(=O)Cc1ccncc1**

bond: radicals formed | bond dissociation enthalpy (eV)
C-H: CS(=O)(=O)Cc1[c]cncc1 + hydrogen atom, [H] | 4.912
C-H: CS(=O)(=O)Cc1c[c]ncc1 + hydrogen atom, [H] | 4.659
C-C: [CH2]S(C)(=O)=O + [c]1ccncc1 | 4.571
C-H: [CH2]S(=O)(=O)Cc1ccncc1 + hydrogen atom, [H] | 4.540
C-H: CS(=O)(=O)[CH]c1ccncc1 + hydrogen atom, [H] | 4.045
C-S: methyl radical, [CH3] + O=[S](=O)Cc1ccncc1 | 3.155
C-S: C[S](=O)=O + [CH2]c1ccncc1 | 2.625

**CS(=O)COCOCCN**

C-H: [CH2]S(=O)COCOCCN + hydrogen atom, [H] | 4.364
N-H: CS(=O)COCOCC[NH] + hydrogen atom, [H] | 4.342
C-H: CS(=O)CO[CH]OCCN + hydrogen atom, [H] | 4.294
C-H: CS(=O)COCO[CH]CN + hydrogen atom, [H] | 4.188
C-H: CS(=O)[CH]OCOCCN + hydrogen atom, [H] | 4.141
C-H: CS(=O)COCOC[CH]N + hydrogen atom, [H] | 3.963
C-O: [CH2]OCS(C)=O + NCC[O] | 3.892
C-N: [CH2]COCOCS(C)=O + amino radical, [NH2] | 3.751
C-O: CS(=O)COC[O] + [CH2]CN | 3.663
C-O: [CH2]S(C)=O + NCCOC[O] | 3.598
C-C: [CH2]OCOCS(C)=O + [CH2]N | 3.534
C-S: methyl radical, [CH3] + NCCOCOC[S]=O | 2.390
C-S: C[S]=O + [CH2]OCOCCN | 2.206

**CCOC(=O)C(N)C(F)(F)F**

C-F: CCOC(=O)C(N)[C](F)F + fluorine atom, [F] | 5.500
N-H: CCOC(=O)C([NH])C(F)(F)F + hydrogen atom, [H] | 4.513
C-H: [CH2]COC(=O)C(N)C(F)(F)F + hydrogen atom, [H] | 4.466
C-O: CC[O] + NC([C]=O)C(F)(F)F | 4.390
C-H: C[CH]OC(=O)C(N)C(F)(F)F + hydrogen atom, [H] | 4.268
C-O: ethyl radical, [CH2]C + NC(C([O])=O)C(F)(F)F | 3.994
C-C: methyl radical, [CH3] + [CH2]OC(=O)C(N)C(F)(F)F | 3.956
C-N: CCOC(=O)[CH]C(F)(F)F + amino radical, [NH2] | 3.722
C-H: CCOC(=O)[C](N)C(F)(F)F + hydrogen atom, [H] | 3.627
C-C: CCO[C]=O + N[CH]C(F)(F)F | 3.565
C-C: CCOC(=O)[CH]N + F[C](F)F | 3.373

**1-oxiranylnaphthalene, c1ccc2c(C3CO3)cccc2c1**

C-H: [c]1ccc2ccccc2c1C1CO1 + hydrogen atom, [H] | 4.935
C-H: [c]1ccc(C2CO2)c2ccccc12 + hydrogen atom, [H] | 4.912
C-H: [c]1cccc2c(C3CO3)cccc12 + hydrogen atom, [H] | 4.901
C-H: [c]1ccc2c(C3CO3)cccc2c1 + hydrogen atom, [H] | 4.894
C-H: [c]1cc(C2CO2)c2ccccc2c1 + hydrogen atom, [H] | 4.890
C-H: [c]1ccc2cccc(C3CO3)c2c1 + hydrogen atom, [H] | 4.888
C-H: [c]1cccc2cccc(C3CO3)c12 + hydrogen atom, [H] | 4.848
C-C: [c]1cccc2ccccc12 + [CH]1CO1 | 4.735
C-H: [CH]1OC1c1cccc2ccccc12 + hydrogen atom, [H] | 4.509
C-H: c1ccc2c([C]3CO3)cccc2c1 + hydrogen atom, [H] | 4.072

**CC1CCC(=O)O1**

C-H: [CH2]C1CCC(=O)O1 + hydrogen atom, [H] | 4.470
C-H: CC1[CH]CC(=O)O1 + hydrogen atom, [H] | 4.304
C-H: C[C]1CCC(=O)O1 + hydrogen atom, [H] | 4.151
C-H: CC1C[CH]C(=O)O1 + hydrogen atom, [H] | 4.137
C-C: methyl radical, [CH3] + O=C1CC[CH]O1 | 3.901

**O=C(O)N(c1ccc([N+](=O)[O-])cc1)C(F)(F)F**

C-F: O=C(O)N([C](F)F)c1ccc([N+](=O)[O-])cc1 + fluorine atom, [F] | 5.336
C-H: O=C(O)N(c1c[c]c([N+](=O)[O-])cc1)C(F)(F)F + hydrogen atom, [H] | 5.034
C-H: O=C(O)N(c1[c]cc([N+](=O)[O-])cc1)C(F)(F)F + hydrogen atom, [H] | 5.002
O-H: [O]C(=O)N(c1ccc([N+](=O)[O-])cc1)C(F)(F)F + hydrogen atom, [H] | 4.774
C-O: O=[C]N(c1ccc([N+](=O)[O-])cc1)C(F)(F)F + hydroxyl radical, [OH] | 4.641
C-N: O=C(O)[N]C(F)(F)F + O=[N+]([O-])c1cc[c]cc1 | 4.624
C-N: O=C(O)[N]c1ccc([N+](=O)[O-])cc1 + F[C](F)F | 3.632
C-N: O=[C]O + O=[N+]([O-])c1ccc([N]C(F)(F)F)cc1 | 3.457
C-N: O=C(O)N(c1cc[c]cc1)C(F)(F)F + O=[N+][O-] | 3.140